**Proton affinities, calculated (isolated molecules, 298.15 K, machine-learned potential, ±0.5 kcal/mol)**

C[Si](C)(C)C1=NNCC1

ion formed	atom	proton affinity (kcal/mol)
C[Si](C)(C)C1=[NH+]NCC1	N	224.4
C[Si](C)(C)C1=N[NH2+]CC1	N	222.4

Cc1ccc(C2=NNCC2)cc1

ion formed	atom	proton affinity (kcal/mol)
Cc1ccc(C2=[NH+]NCC2)cc1	N	224.0
Cc1ccc(C2=N[NH2+]CC2)cc1	N	221.9

ClCC1=NNCC1

ion formed	atom	proton affinity (kcal/mol)
ClCC1=[NH+]NCC1	N	214.1
ClCC1=N[NH2+]CC1	N	212.8

FC(F)(F)OC1=NNCC1

ion formed	atom	proton affinity (kcal/mol)
FC(F)(F)OC1=N[NH2+]CC1	N	210.6
FC(F)(F)OC1=[NH+]NCC1	N	207.5
FC(F)(F)[OH+]C1=NNCC1	O	161.3